Computed bond strengths (gas phase, 298.15 K, some bonds left out, from a machine-learned potential, ±0.5 kcal/mol)

OCCc1cnno1:

bond,radicals formed,bond dissociation enthalpy (kcal/mol)
C-H,OCCc1[c]nno1 + [H],121.9
O-H,[O]CCc1cnno1 + [H],106.0
C-H,O[CH]Cc1cnno1 + [H],95.2
C-O,[OH] + [CH2]Cc1cnno1,94.9
C-H,OC[CH]c1cnno1 + [H],89.8
C-C,[CH2]O + [CH2]c1cnno1,75.7

OCCc1cnoc1:

bond,radicals formed,bond dissociation enthalpy (kcal/mol)
C-H,OCCc1[c]onc1 + [H],118.6
C-H,OCCc1[c]noc1 + [H],116.8
C-C,[CH2]CO + [c]1cnoc1,112.1
O-H,[O]CCc1cnoc1 + [H],105.7
C-H,O[CH]Cc1cnoc1 + [H],95.3
C-O,[OH] + [CH2]Cc1cnoc1,95.2
C-H,OC[CH]c1cnoc1 + [H],91.5
C-C,[CH2]O + [CH2]c1cnoc1,77.0

OCCc1cnon1:

bond,radicals formed,bond dissociation enthalpy (kcal/mol)
C-H,OCCc1[c]non1 + [H],119.1
C-C,[CH2]CO + [c]1cnon1,113.1
O-H,[O]CCc1cnon1 + [H],105.9
C-O,[OH] + [CH2]Cc1cnon1,95.6
C-H,O[CH]Cc1cnon1 + [H],95.2
C-H,OC[CH]c1cnon1 + [H],92.5
C-C,[CH2]O + [CH2]c1cnon1,78.9

OCCc1conn1:

bond,radicals formed,bond dissociation enthalpy (kcal/mol)
C-C,[CH2]CO + [c]1conn1,114.8
O-H,[O]CCc1conn1 + [H],106.1
C-O,[OH] + [CH2]Cc1conn1,95.9
C-H,O[CH]Cc1conn1 + [H],95.0
C-H,OC[CH]c1conn1 + [H],91.7
C-C,[CH2]O + [CH2]c1conn1,77.8

OCCc1csc(S)n1:

bond,radicals formed,bond dissociation enthalpy (kcal/mol)
C-H,OCCc1[c]sc(S)n1 + [H],119.1
C-C,[CH2]CO + Sc1n[c]cs1,109.0
O-H,[O]CCc1csc(S)n1 + [H],106.9
C-O,[OH] + [CH2]Cc1csc(S)n1,96.8
C-H,O[CH]Cc1csc(S)n1 + [H],94.4
C-H,OC[CH]c1csc(S)n1 + [H],89.5
C-S,OCCc1cs[c]n1 + [SH],87.2
S-H,OCCc1csc([S])n1 + [H],78.8
C-C,[CH2]O + [CH2]c1csc(S)n1,77.0

OCCc1cscn1:

bond,radicals formed,bond dissociation enthalpy (kcal/mol)
C-H,OCCc1[c]scn1 + [H],119.1
C-H,OCCc1cs[c]n1 + [H],112.3
C-C,[CH2]CO + [c]1cscn1,109.0
O-H,[O]CCc1cscn1 + [H],107.1
C-O,[OH] + [CH2]Cc1cscn1,97.1
C-H,O[CH]Cc1cscn1 + [H],94.2
C-H,OC[CH]c1cscn1 + [H],90.2
C-C,[CH2]O + [CH2]c1cscn1,78.0

OCCc1nc(O)ns1:

bond,radicals formed,bond dissociation enthalpy (kcal/mol)
C-O,OCCc1n[c]ns1 + [OH],117.9
C-C,[CH2]CO + Oc1n[c]sn1,109.0
O-H,[O]CCc1nc(O)ns1 + [H],107.8
C-O,[OH] + [CH2]Cc1nc(O)ns1,97.2
C-H,O[CH]Cc1nc(O)ns1 + [H],94.6
O-H,[O]c1nsc(CCO)n1 + [H],92.3
C-H,OC[CH]c1nc(O)ns1 + [H],89.2
C-C,[CH2]O + [CH2]c1nc(O)ns1,77.6

OCCc1nc[nH]n1:

bond,radicals formed,bond dissociation enthalpy (kcal/mol)
C-H,OCCc1n[c][nH]n1 + [H],118.6
C-C,[CH2]CO + [c]1nc[nH]n1,114.6
O-H,[O]CCc1nc[nH]n1 + [H],107.5
N-H,OCCC1=N[N]C=N1 + [H],106.4
C-O,[OH] + [CH2]Cc1nc[nH]n1,97.4
C-H,O[CH]Cc1nc[nH]n1 + [H],94.5
C-H,OC[CH]c1nc[nH]n1 + [H],92.4
C-C,[CH2]O + [CH2]c1nc[nH]n1,80.5